Calculated forces (±0.2 kcal/mol/Å), one bond to hydrogen stretched or pressed. Atoms in the order of the SMILES, hydrogens last

molecule                  bond     relaxed length (Å)  length (Å)  force on H, away from its neighbour (kcal/mol/Å)  energy above the relaxed shape (kcal/mol)
CS(=O)(=O)CO[SiH2]C1CCC1  C11–H24  1.087               1.413       -102.7                                            22.7
C=C(C)C(=O)CC1CC1         C9–H20   1.079               0.993       90.3                                              3.6
CN(C)c1cc(B(O)O)n[nH]1    C3–H17   1.097               0.966       139.5                                             8.0